**Conformers, computed (isolated molecules, atoms numbered as in the SMILES, hydrogens last, machine-learned potential, ±0.004 eV)**

CN(C)c1cc(N)cc(O)c1:

conformer: shape | energy above the lowest (eV)
1: C1-N2-C4-C5 17°; C5-C6-N7-H19 -26°; C8-C9-O10-H22 180° | 0.000
2: C1-N2-C4-C5 18°; C5-C6-N7-H19 -154°; C8-C9-O10-H22 0° | 0.000

CO/C(Cc1ccc(OC)cc1)=N\C[S@@](C)=O:

1: C1-O2-C3-C4 5°; O2-C3-C4-C5 71°; C3-C4-C5-C6 25°; C7-C8-O9-C10 1°; C3-N13-C14-S15 -98° | 0.000
2: C1-O2-C3-C4 -36°; O2-C3-C4-C5 -58°; C3-C4-C5-C6 140°; C7-C8-O9-C10 -180°; C3-N13-C14-S15 -82° | 0.024
3: C1-O2-C3-C4 -38°; O2-C3-C4-C5 -59°; C3-C4-C5-C6 132°; C7-C8-O9-C10 0°; C3-N13-C14-S15 -82° | 0.025
4: C1-O2-C3-C4 10°; O2-C3-C4-C5 72°; C3-C4-C5-C6 -138°; C7-C8-O9-C10 -180°; C3-N13-C14-S15 84° | 0.087
5: C1-O2-C3-C4 11°; O2-C3-C4-C5 71°; C3-C4-C5-C6 -137°; C7-C8-O9-C10 0°; C3-N13-C14-S15 84° | 0.092

N#Cc1ccc([C@@H](O)CB(O)O)cc1:

1: C5-C6-C7-O8 141°; C6-C7-O8-H18 -56°; C6-C7-C9-B10 -179°; C7-C9-B10-O11 30°; C9-B10-O11-H21 2°; hydrogen bond O11-H···O8 1.94 Å | 0.000
2: C5-C6-C7-O8 -39°; C6-C7-O8-H18 -59°; C6-C7-C9-B10 68°; C7-C9-B10-O11 -152°; C9-B10-O11-H21 3° | 0.108
3: C5-C6-C7-O8 -41°; C6-C7-O8-H18 -58°; C6-C7-C9-B10 61°; C7-C9-B10-O11 87°; C9-B10-O11-H21 4° | 0.260
4: C5-C6-C7-O8 -17°; C6-C7-O8-H18 -63°; C6-C7-C9-B10 -75°; C7-C9-B10-O11 -128°; C9-B10-O11-H21 -178° | 0.307
5: C5-C6-C7-O8 -6°; C6-C7-O8-H18 72°; C6-C7-C9-B10 -66°; C7-C9-B10-O11 86°; C9-B10-O11-H21 -1° | 0.312